**Bond lengths and angles, calculated (gas phase, atoms numbered as in the SMILES, hydrogens last)**

CC(=O)CCOC(=N)CCN

bond: length (Å)
C1-C2: 1.504
C2=O3: 1.211
C2-C4: 1.516
C4-C5: 1.507
C5-O6: 1.429
O6-C7: 1.347
C7=N8: 1.271
C7-C9: 1.502
C9-C10: 1.529
C10-N11: 1.457
C1-H12: 1.091
C1-H13: 1.090
C1-H14: 1.085
C4-H15: 1.092
C4-H16: 1.094
C5-H17: 1.088
C5-H18: 1.089
N8-H19: 1.014
C9-H20: 1.089
C9-H21: 1.089
C10-H22: 1.097
C10-H23: 1.090
N11-H24: 1.013
N11-H25: 1.011

angle: value (degrees)
C1-C2-O3: 122.0
C1-C2-C4: 116.2
O3-C2-C4: 121.8
C2-C4-C5: 112.9
C4-C5-O6: 105.9
C5-O6-C7: 116.0
O6-C7-N8: 120.7
O6-C7-C9: 111.0
N8-C7-C9: 128.3
C7-C9-C10: 111.5
C9-C10-N11: 111.1

O=S(=O)(NC1CC1)c1ccccc1

bond: length (Å)
O1=S2: 1.424
S2=O3: 1.426
S2-N4: 1.641
N4-C5: 1.438
C5-C6: 1.501
C6-C7: 1.501
S2-C8: 1.764
C8:C9: 1.391
C9:C10: 1.391
C10:C11: 1.391
C11:C12: 1.392
C12:C13: 1.389
C7-C5: 1.497
C13:C8: 1.392
N4-H14: 1.011
C5-H15: 1.084
C6-H16: 1.079
C6-H17: 1.079
C7-H18: 1.078
C7-H19: 1.079
C9-H20: 1.080
C10-H21: 1.081
C11-H22: 1.081
C12-H23: 1.080
C13-H24: 1.081

angle: value (degrees)
O1-S2-O3: 122.1
O1-S2-N4: 107.5
O1-S2-C8: 107.2
O3-S2-N4: 105.1
O3-S2-C8: 108.2
N4-S2-C8: 105.6
S2-N4-C5: 119.4
N4-C5-C6: 116.4
N4-C5-C7: 117.3
C6-C5-C7: 60.1
C5-C6-C7: 59.8
C6-C7-C5: 60.1
S2-C8-C9: 119.4
S2-C8-C13: 119.3

CC(C)C(C(=O)O)C(=O)O

bond: length (Å)
C1-C2: 1.523
C2-C3: 1.524
C2-C4: 1.560
C4-C5: 1.503
C5=O6: 1.213
C5-O7: 1.336
C4-C8: 1.527
C8=O9: 1.201
C8-O10: 1.334
C1-H11: 1.090
C1-H12: 1.089
C1-H13: 1.088
C2-H14: 1.093
C3-H15: 1.090
C3-H16: 1.090
C3-H17: 1.089
C4-H18: 1.088
O7-H19: 0.967
O10-H20: 0.975

angle: value (degrees)
C1-C2-C3: 111.1
C1-C2-C4: 110.9
C3-C2-C4: 112.2
C2-C4-C5: 108.3
C2-C4-C8: 110.6
C5-C4-C8: 115.0
C4-C5-O6: 126.0
C4-C5-O7: 111.9
O6-C5-O7: 122.0
C4-C8-O9: 120.4
C4-C8-O10: 117.9
O9-C8-O10: 121.7

CO/C(Cc1ccc(C#N)cc1)=N/CF

bond: length (Å)
C1-O2: 1.427
O2-C3: 1.350
C3-C4: 1.512
C4-C5: 1.510
C5:C6: 1.397
C6:C7: 1.386
C7:C8: 1.397
C8-C9: 1.434
C9#N10: 1.158
C8:C11: 1.395
C11:C12: 1.388
C3=N13: 1.263
N13-C14: 1.410
C14-F15: 1.399
C12:C5: 1.394
C1-H16: 1.087
C1-H17: 1.084
C1-H18: 1.087
C4-H19: 1.083
C4-H20: 1.089
C6-H21: 1.081
C7-H22: 1.080
C11-H23: 1.080
C12-H24: 1.080
C14-H25: 1.089
C14-H26: 1.088

angle: value (degrees)
C1-O2-C3: 116.1
O2-C3-C4: 109.0
O2-C3-N13: 119.6
C4-C3-N13: 131.3
C3-C4-C5: 110.2
C4-C5-C6: 120.2
C4-C5-C12: 120.7
C6-C5-C12: 119.1
C5-C6-C7: 120.7
C6-C7-C8: 119.7
C7-C8-C9: 119.8
C7-C8-C11: 120.1
C9-C8-C11: 120.1
C8-C9-N10: 179.6

CO/C(Cc1ccc(C#N)cc1)=N\CF

bond: length (Å)
C1-O2: 1.425
O2-C3: 1.359
C3-C4: 1.503
C4-C5: 1.513
C5:C6: 1.396
C6:C7: 1.386
C7:C8: 1.396
C8-C9: 1.434
C9#N10: 1.158
C8:C11: 1.395
C11:C12: 1.388
C3=N13: 1.266
N13-C14: 1.430
C14-F15: 1.376
C12:C5: 1.394
C1-H16: 1.088
C1-H17: 1.089
C1-H18: 1.084
C4-H19: 1.089
C4-H20: 1.088
C6-H21: 1.082
C7-H22: 1.080
C11-H23: 1.080
C12-H24: 1.082
C14-H25: 1.091
C14-H26: 1.091

angle: value (degrees)
C1-O2-C3: 119.6
O2-C3-C4: 119.9
O2-C3-N13: 119.9
C4-C3-N13: 120.1
C3-C4-C5: 112.4
C4-C5-C6: 120.1
C4-C5-C12: 120.7
C6-C5-C12: 119.1
C5-C6-C7: 120.6
C6-C7-C8: 119.8
C7-C8-C9: 120.0
C7-C8-C11: 120.1
C9-C8-C11: 119.9
C8-C9-N10: 179.8

O[C@@H](S)[C@@H](O)Cc1cccs1

bond: length (Å)
O1-C2: 1.419
C2-S3: 1.806
C2-C4: 1.525
C4-O5: 1.413
C4-C6: 1.533
C6-C7: 1.495
C7:C8: 1.368
C8:C9: 1.423
C9:C10: 1.365
C10:S11: 1.713
S11:C7: 1.722
O1-H12: 0.960
C2-H13: 1.092
S3-H14: 1.340
C4-H15: 1.089
O5-H16: 0.963
C6-H17: 1.090
C6-H18: 1.090
C8-H19: 1.080
C9-H20: 1.079
C10-H21: 1.076

angle: value (degrees)
O1-C2-S3: 112.7
O1-C2-C4: 106.0
S3-C2-C4: 112.6
C2-C4-O5: 110.2
C2-C4-C6: 111.4
O5-C4-C6: 110.5
C4-C6-C7: 113.2
C6-C7-C8: 128.1
C6-C7-S11: 121.3
C8-C7-S11: 110.5
C7-C8-C9: 113.2
C8-C9-C10: 112.4
C9-C10-S11: 111.5
C10-S11-C7: 92.5